## Computed enthalpies of homolysis (isolated molecules, 298.15 K, some bonds left out, ±2 kJ/mol)

### NCC(Br)OC(F)(F)F

bond: radicals formed; enthalpy of homolysis (kJ/mol)
C-Br: NC[CH]OC(F)(F)F + [Br]; 288.2
C-C: [CH2]N + FC(F)(F)O[CH]Br; 361.9
C-N: [NH2] + [CH2]C(Br)OC(F)(F)F; 362.0
C-O: NC[CH]Br + [O]C(F)(F)F; 404.7
C-O: NCC([O])Br + F[C](F)F; 405.9
C-H: NC[C](Br)OC(F)(F)F + [H]; 415.5
N-H: [NH]CC(Br)OC(F)(F)F + [H]; 427.2
C-F: NCC(Br)O[C](F)F + [F]; 530.5

### NCCC(Br)C(=O)O

C-Br: NCC[CH]C(=O)O + [Br]; 260.6
C-C: [CH2]N + [CH2]C(Br)C(=O)O; 341.8
C-C: [CH2]CN + O=C(O)[CH]Br; 357.6
C-N: [NH2] + [CH2]CC(Br)C(=O)O; 362.9
C-C: NCC[CH]Br + O=[C]O; 370.8
C-H: N[CH]CC(Br)C(=O)O + [H]; 381.3
C-H: NCC[C](Br)C(=O)O + [H]; 385.0
C-H: NC[CH]C(Br)C(=O)O + [H]; 410.0
N-H: [NH]CCC(Br)C(=O)O + [H]; 422.9
C-O: NCCC(Br)[C]=O + [OH]; 450.9
O-H: NCCC(Br)C([O])=O + [H]; 462.9

### NCCC(Br)C1CCC1

C-Br: NCC[CH]C1CCC1 + [Br]; 305.9
C-C: [CH2]N + [CH2]C(Br)C1CCC1; 346.1
C-N: [NH2] + [CH2]CC(Br)C1CCC1; 361.4
C-C: [CH2]CN + Br[CH]C1CCC1; 375.3
C-C: NCC[CH]Br + [CH]1CCC1; 382.6
C-H: N[CH]CC(Br)C1CCC1 + [H]; 391.3
C-H: NCCC(Br)[C]1CCC1 + [H]; 398.6
C-H: NC[CH]C(Br)C1CCC1 + [H]; 403.9
C-H: NCC[C](Br)C1CCC1 + [H]; 411.0
N-H: [NH]CCC(Br)C1CCC1 + [H]; 414.8
C-H: NCCC(Br)C1C[CH]C1 + [H]; 419.1
C-H: NCCC(Br)C1[CH]CC1 + [H]; 420.6

### Nc1ccc(C(Br)CCC(=O)O)cc1

C-Br: Nc1ccc([CH]CCC(=O)O)cc1 + [Br]; 254.1
C-C: Nc1ccc([CH]Br)cc1 + [CH2]CC(=O)O; 328.9
C-C: [CH2]C(Br)c1ccc(N)cc1 + [CH2]C(=O)O; 355.6
C-H: Nc1ccc([C](Br)CCC(=O)O)cc1 + [H]; 367.6
N-H: [NH]c1ccc(C(Br)CCC(=O)O)cc1 + [H]; 380.6
C-C: [CH2]CC(Br)c1ccc(N)cc1 + O=[C]O; 392.9
C-H: Nc1ccc(C(Br)C[CH]C(=O)O)cc1 + [H]; 397.1
C-H: Nc1ccc(C(Br)[CH]CC(=O)O)cc1 + [H]; 408.4
C-C: Nc1cc[c]cc1 + O=C(O)CC[CH]Br; 432.7
C-N: [NH2] + O=C(O)CCC(Br)c1cc[c]cc1; 437.9
C-O: Nc1ccc(C(Br)CC[C]=O)cc1 + [OH]; 459.6
O-H: Nc1ccc(C(Br)CCC([O])=O)cc1 + [H]; 460.9
C-H: Nc1c[c]c(C(Br)CCC(=O)O)cc1 + [H]; 470.7
C-H: Nc1[c]cc(C(Br)CCC(=O)O)cc1 + [H]; 474.4

### Nc1ccc(C(Br)CO)cc1

C-Br: Nc1ccc([CH]CO)cc1 + [Br]; 256.5
C-C: Nc1ccc([CH]Br)cc1 + [CH2]O; 319.1
C-H: Nc1ccc([C](Br)CO)cc1 + [H]; 374.4
N-H: [NH]c1ccc(C(Br)CO)cc1 + [H]; 382.9
C-O: [CH2]C(Br)c1ccc(N)cc1 + [OH]; 391.9
C-C: Nc1cc[c]cc1 + OC[CH]Br; 439.3
C-N: [NH2] + OCC(Br)c1cc[c]cc1; 439.3
O-H: Nc1ccc(C(Br)C[O])cc1 + [H]; 449.4
C-H: Nc1c[c]c(C(Br)CO)cc1 + [H]; 472.4
C-H: Nc1[c]cc(C(Br)CO)cc1 + [H]; 475.0

### O=C(O)CC(Br)CC(F)(F)F

C-Br: O=C(O)C[CH]CC(F)(F)F + [Br]; 284.1
C-C: [CH2]C(=O)O + FC(F)(F)C[CH]Br; 350.4
C-C: O=[C]O + [CH2]C(Br)CC(F)(F)F; 373.0
C-C: O=C(O)C[CH]Br + [CH2]C(F)(F)F; 375.2
C-H: O=C(O)[CH]C(Br)CC(F)(F)F + [H]; 389.9
C-C: [CH2]C(Br)CC(=O)O + F[C](F)F; 403.5
C-H: O=C(O)C[C](Br)CC(F)(F)F + [H]; 405.3
C-H: O=C(O)CC(Br)[CH]C(F)(F)F + [H]; 421.4
C-O: O=[C]CC(Br)CC(F)(F)F + [OH]; 460.5
O-H: [O]C(=O)CC(Br)CC(F)(F)F + [H]; 463.7
C-F: O=C(O)CC(Br)C[C](F)F + [F]; 527.6